Bond dissociation enthalpies of Cc1ccc(CO)s1, computed (gas phase, 298.15 K, machine-learned potential, ±0.5 kcal/mol):

{"bond": "C-C", "radicals_formed": "[CH3] + OCc1cc[c]s1", "bond_dissociation_enthalpy_kcal_per_mol": 108.1}
{"bond": "C-C", "radicals_formed": "Cc1cc[c]s1 + [CH2]O", "bond_dissociation_enthalpy_kcal_per_mol": 104.2}
{"bond": "C-O", "radicals_formed": "[CH2]c1ccc(C)s1 + [OH]", "bond_dissociation_enthalpy_kcal_per_mol": 78.3}
{"bond": "C-H", "radicals_formed": "[CH2]c1ccc(CO)s1 + [H]", "bond_dissociation_enthalpy_kcal_per_mol": 86.8}
{"bond": "C-H", "radicals_formed": "Cc1[c]cc(CO)s1 + [H]", "bond_dissociation_enthalpy_kcal_per_mol": 115.3}
{"bond": "C-H", "radicals_formed": "Cc1c[c]c(CO)s1 + [H]", "bond_dissociation_enthalpy_kcal_per_mol": 115.2}
{"bond": "C-H", "radicals_formed": "Cc1ccc([CH]O)s1 + [H]", "bond_dissociation_enthalpy_kcal_per_mol": 82.7}
{"bond": "O-H", "radicals_formed": "Cc1ccc(C[O])s1 + [H]", "bond_dissociation_enthalpy_kcal_per_mol": 106.4}